# Calculated geometry (isolated molecules, Å, at the energy minimum)

40
C13H18FN5O3
C 2.219 -5.333 -0.773
H -0.670 -0.101 1.996
H 1.124 2.133 2.520
C -0.665 1.514 -0.188
F 2.498 -6.578 -1.117
H -2.326 6.891 0.198
O -1.608 5.012 0.316
N 0.206 0.397 1.863
C 1.392 -4.528 -1.541
O -2.811 3.328 -0.553
C -0.923 2.614 2.055
N 1.509 -1.524 0.346
H 0.221 3.385 0.415
N 0.043 -4.014 -3.443
H 1.621 -1.327 1.330
H 3.003 -3.327 1.636
N 1.145 -3.263 -1.154
C 0.399 0.612 0.427
C 2.540 -3.675 0.721
H -1.643 1.030 -0.125
H 1.377 1.094 0.320
C 0.463 -0.735 -0.266
C -1.829 3.720 0.025
C 0.720 -4.997 -2.803
O 0.789 -6.142 -3.200
C 0.140 1.662 2.592
C -0.720 2.845 0.552
H -0.501 -4.264 -4.247
C 1.711 -2.822 -0.039
H -0.512 -1.237 -0.197
H -3.586 5.640 0.395
H -0.889 3.564 2.589
H -2.791 5.846 -1.174
H -0.045 -3.113 -3.010
H -1.914 2.178 2.215
C -2.653 5.901 -0.097
H -0.038 1.446 3.644
H -0.458 1.679 -1.247
N 2.784 -4.915 0.348
H 0.678 -0.600 -1.326
SMILES: COC(=O)[C@H]1CCN[C@@H](CNc2cnc(F)c(C(N)=O)n2)C1

21
C8H4F6N2O
C -1.904 1.282 2.227
C 0.319 -1.426 1.325
H -0.873 1.812 -0.252
F 1.396 -2.348 -1.830
C 0.939 0.504 -1.855
F -2.284 2.382 1.570
C 0.395 0.096 -0.545
F -3.001 0.587 2.518
O -0.953 1.490 -2.516
H 0.630 -2.342 1.806
C -0.934 0.458 1.409
N -0.545 -0.670 1.996
C -0.513 0.887 0.162
F -1.351 1.670 3.376
N 0.366 1.154 -2.797
H 1.955 0.225 -2.097
C 1.799 -2.011 -0.600
C 0.818 -1.088 0.071
F 1.970 -3.139 0.086
F 3.005 -1.438 -0.726
H -1.232 1.916 -3.330
SMILES: O/N=C\c1cc(C(F)(F)F)ncc1C(F)(F)F

19
C5H11FOS
H -2.179 -3.240 1.070
C -1.243 -2.934 0.610
H -0.401 -3.300 1.195
H 1.337 1.279 1.132
C 0.398 -0.950 -0.180
H 0.766 3.656 0.635
H 1.144 -1.209 0.577
H -0.395 1.478 0.955
F 0.528 -1.836 -1.231
S -1.238 -1.141 0.626
C 0.544 0.460 -0.694
H -1.187 -3.279 -0.418
H 1.478 0.503 -1.259
H -0.034 3.161 -0.855
O -2.262 -0.684 -0.341
C 0.550 1.510 0.410
H -0.277 0.646 -1.389
C 0.761 2.907 -0.155
H 1.709 2.973 -0.688
SMILES: CCC[C@H](F)[S@](C)=O

19
C5H11FOS
H -0.809 2.845 -1.723
H 0.958 -2.930 1.809
C -1.066 1.536 -0.020
H -1.929 1.010 -0.434
H 0.343 0.560 -1.339
C -0.958 2.918 -0.646
H -1.234 1.624 1.054
F 0.100 -0.552 1.748
H 0.108 -3.468 0.317
H -0.769 -1.218 0.052
H 1.068 1.220 0.125
O 1.409 -1.892 -1.558
C 0.113 -0.654 0.367
H 1.823 -3.887 0.574
C 1.053 -3.140 0.746
C 0.188 0.706 -0.268
H -0.114 3.468 -0.230
H -1.859 3.503 -0.470
S 1.575 -1.650 -0.104
SMILES: CCC[C@H](F)[S@@](C)=O

26
C10H15N
C -0.948 -0.284 3.203
H 2.569 0.531 -2.991
H -2.308 -1.023 -0.607
H 1.190 -0.461 1.562
H -0.825 1.634 -0.843
C 0.329 -0.116 -0.390
H 1.527 -0.939 -2.735
H 0.279 -1.190 -0.613
H -2.139 1.292 1.376
H 0.436 1.115 1.371
C 2.101 -0.140 -2.288
C -0.968 -0.466 1.750
C 2.833 -0.441 -1.006
H -1.043 -1.541 1.561
H -3.053 0.552 -0.809
C -2.188 0.227 1.134
C -0.900 0.553 -1.001
N -0.931 -0.111 4.347
H -3.101 -0.164 1.581
C 0.333 0.054 1.127
H 2.747 -1.440 -0.604
H -0.903 0.391 -2.080
C 1.603 0.418 -0.988
C -2.193 0.040 -0.377
H 3.791 0.031 -0.849
H 1.764 1.478 -0.830
SMILES: N#C[C@H]1CCC[C@@H](C2CC2)C1

46
C14H22BrFN6OS
C -1.187 0.357 0.465
C -2.446 -3.425 -1.912
H 3.544 2.252 4.204
C -0.499 -1.260 -1.395
C 5.992 2.952 2.261
C 5.101 2.218 1.429
C -0.541 -1.006 0.103
C -0.253 1.166 1.364
H -2.646 -0.256 -5.035
H 5.229 1.965 0.392
H -0.167 -2.279 -1.591
H -4.371 -1.015 -0.760
H -2.945 0.656 -2.348
H 5.771 3.503 4.412
H -3.446 -1.476 -4.256
H -2.319 1.937 -0.502
C -1.712 1.080 -0.770
C 0.665 0.180 2.092
H -3.301 -4.093 -1.986
N -2.874 -0.648 -4.134
C -1.872 -1.034 -2.032
C 1.847 0.899 2.717
N -2.870 -2.104 -1.741
H -3.313 -1.905 0.346
H 6.941 3.368 1.972
O 1.809 1.245 3.892
H -2.099 0.133 1.027
C 4.024 1.890 2.217
H -4.487 -2.774 -0.641
N -1.651 -0.941 -3.469
Br -0.205 2.087 -1.767
C 5.425 3.037 3.508
N 4.220 2.383 3.470
H -1.100 -1.809 0.580
H 0.361 1.829 0.757
H -1.804 -3.529 -2.784
H 0.198 -0.572 -1.868
H 2.804 0.831 0.935
N 2.875 1.169 1.882
H -0.807 1.772 2.081
H 0.147 -0.319 2.909
S 1.130 -1.028 0.821
C -3.801 -1.928 -0.633
H -1.238 -1.806 -3.804
N -2.439 0.219 -1.589
F -1.689 -3.924 -0.819
SMILES: CN(CF)[C@]1(NN)C[C@H]2S[C@@H](C(=O)Nc3ccc[nH]3)C[C@H]2[C@@H](Br)N1